Bond lengths and angles, calculated (isolated molecules, atoms numbered as in the SMILES, hydrogens last):

**C[C@H](c1cccc(B(O)O)c1)[C@@H]1OCC[C@H]1C(F)(F)F**

| bond | length (Å) |
| --- | --- |
| C1-C2 | 1.524 |
| C2-C3 | 1.512 |
| C3:C4 | 1.399 |
| C4:C5 | 1.390 |
| C5:C6 | 1.390 |
| C6:C7 | 1.397 |
| C7-B8 | 1.558 |
| B8-O9 | 1.368 |
| B8-O10 | 1.368 |
| C7:C11 | 1.401 |
| C2-C12 | 1.536 |
| C12-O13 | 1.424 |
| O13-C14 | 1.421 |
| C14-C15 | 1.520 |
| C15-C16 | 1.531 |
| C16-C17 | 1.506 |
| C17-F18 | 1.341 |
| C17-F19 | 1.340 |
| C17-F20 | 1.342 |
| C11:C3 | 1.394 |
| C16-C12 | 1.543 |
| C1-H21 | 1.090 |
| C1-H22 | 1.089 |
| C1-H23 | 1.089 |
| C2-H24 | 1.093 |
| C4-H25 | 1.081 |
| C5-H26 | 1.081 |
| C6-H27 | 1.081 |
| O9-H28 | 0.957 |
| O10-H29 | 0.957 |
| C11-H30 | 1.082 |
| C12-H31 | 1.094 |
| C14-H32 | 1.088 |
| C14-H33 | 1.093 |
| C15-H34 | 1.089 |
| C15-H35 | 1.088 |
| C16-H36 | 1.089 |

| angle | value (degrees) |
| --- | --- |
| C1-C2-C3 | 114.2 |
| C1-C2-C12 | 110.0 |
| C3-C2-C12 | 111.1 |
| C2-C3-C4 | 119.5 |
| C2-C3-C11 | 122.3 |
| C4-C3-C11 | 118.1 |
| C3-C4-C5 | 120.9 |
| C4-C5-C6 | 120.1 |
| C5-C6-C7 | 120.4 |
| C6-C7-B8 | 121.0 |
| C6-C7-C11 | 118.5 |
| B8-C7-C11 | 120.5 |
| C7-B8-O9 | 118.2 |
| C7-B8-O10 | 118.0 |

**C/N=C(/C[C@H]1CO1)c1ccc([N+](=O)[O-])cc1**

| bond | length (Å) |
| --- | --- |
| C1-N2 | 1.451 |
| N2=C3 | 1.274 |
| C3-C4 | 1.518 |
| C4-C5 | 1.503 |
| C5-C6 | 1.459 |
| C6-O7 | 1.433 |
| C3-C8 | 1.493 |
| C8:C9 | 1.396 |
| C9:C10 | 1.388 |
| C10:C11 | 1.386 |
| C11-N12 | 1.469 |
| N12=O13 | 1.222 |
| N12-O14 | 1.222 |
| C11:C15 | 1.386 |
| C15:C16 | 1.388 |
| O7-C5 | 1.434 |
| C16:C8 | 1.398 |
| C1-H17 | 1.088 |
| C1-H18 | 1.090 |
| C1-H19 | 1.091 |
| C4-H20 | 1.090 |
| C4-H21 | 1.090 |
| C5-H22 | 1.084 |
| C6-H23 | 1.082 |
| C6-H24 | 1.083 |
| C9-H25 | 1.081 |
| C10-H26 | 1.078 |
| C15-H27 | 1.078 |
| C16-H28 | 1.082 |

| angle | value (degrees) |
| --- | --- |
| C1-N2-C3 | 121.4 |
| N2-C3-C4 | 116.6 |
| N2-C3-C8 | 126.4 |
| C4-C3-C8 | 117.0 |
| C3-C4-C5 | 111.0 |
| C4-C5-C6 | 121.7 |
| C4-C5-O7 | 115.9 |
| C6-C5-O7 | 59.4 |
| C5-C6-O7 | 59.4 |
| C6-O7-C5 | 61.2 |
| C3-C8-C9 | 120.6 |
| C3-C8-C16 | 119.8 |
| C9-C8-C16 | 119.5 |
| C8-C9-C10 | 120.7 |

**C/N=C(\C[C@H]1CO1)c1ccc([N+](=O)[O-])cc1**

| bond | length (Å) |
| --- | --- |
| C1-N2 | 1.453 |
| N2=C3 | 1.278 |
| C3-C4 | 1.513 |
| C4-C5 | 1.511 |
| C5-C6 | 1.462 |
| C6-O7 | 1.432 |
| C3-C8 | 1.489 |
| C8:C9 | 1.400 |
| C9:C10 | 1.384 |
| C10:C11 | 1.388 |
| C11-N12 | 1.468 |
| N12=O13 | 1.222 |
| N12-O14 | 1.222 |
| C11:C15 | 1.384 |
| C15:C16 | 1.389 |
| O7-C5 | 1.428 |
| C16:C8 | 1.396 |
| C1-H17 | 1.093 |
| C1-H18 | 1.086 |
| C1-H19 | 1.091 |
| C4-H20 | 1.091 |
| C4-H21 | 1.090 |
| C5-H22 | 1.085 |
| C6-H23 | 1.083 |
| C6-H24 | 1.082 |
| C9-H25 | 1.079 |
| C10-H26 | 1.078 |
| C15-H27 | 1.078 |
| C16-H28 | 1.079 |

| angle | value (degrees) |
| --- | --- |
| C1-N2-C3 | 119.2 |
| N2-C3-C4 | 124.0 |
| N2-C3-C8 | 117.2 |
| C4-C3-C8 | 118.8 |
| C3-C4-C5 | 114.8 |
| C4-C5-C6 | 123.9 |
| C4-C5-O7 | 116.9 |
| C6-C5-O7 | 59.4 |
| C5-C6-O7 | 59.1 |
| C6-O7-C5 | 61.5 |
| C3-C8-C9 | 119.2 |
| C3-C8-C16 | 121.6 |
| C9-C8-C16 | 119.2 |
| C8-C9-C10 | 120.8 |

**CC(C)C/C=C\C(=O)CC(N)=O**

| bond | length (Å) |
| --- | --- |
| C1-C2 | 1.522 |
| C2-C3 | 1.523 |
| C2-C4 | 1.537 |
| C4-C5 | 1.494 |
| C5=C6 | 1.344 |
| C6-C7 | 1.475 |
| C7=O8 | 1.222 |
| C7-C9 | 1.518 |
| C9-C10 | 1.524 |
| C10-N11 | 1.354 |
| C10=O12 | 1.216 |
| C1-H13 | 1.092 |
| C1-H14 | 1.090 |
| C1-H15 | 1.090 |
| C2-H16 | 1.092 |
| C3-H17 | 1.092 |
| C3-H18 | 1.090 |
| C3-H19 | 1.090 |
| C4-H20 | 1.093 |
| C4-H21 | 1.088 |
| C5-H22 | 1.085 |
| C6-H23 | 1.082 |
| C9-H24 | 1.094 |
| C9-H25 | 1.085 |
| N11-H26 | 1.008 |
| N11-H27 | 1.004 |

| angle | value (degrees) |
| --- | --- |
| C1-C2-C3 | 110.8 |
| C1-C2-C4 | 109.5 |
| C3-C2-C4 | 111.5 |
| C2-C4-C5 | 112.7 |
| C4-C5-C6 | 127.3 |
| C5-C6-C7 | 125.0 |
| C6-C7-O8 | 122.8 |
| C6-C7-C9 | 116.1 |
| O8-C7-C9 | 121.1 |
| C7-C9-C10 | 116.4 |
| C9-C10-N11 | 115.5 |
| C9-C10-O12 | 120.6 |
| N11-C10-O12 | 123.8 |